**Geometry of NN[C@@H]1C[C@H]2[C@@H](Cl)CC[C@H]2S1, C7H13ClN2S (computed, gas phase, Å, at the energy minimum)**

Rotational constants (GHz): 1.495, 0.558, 0.448

24
C7H13ClN2S
S 1.084 0.067 1.451
H -0.109 0.592 -1.723
H -1.119 1.541 2.259
H -1.569 2.527 0.870
N 2.387 -0.861 -0.827
H 1.597 -2.107 0.618
C 1.342 -1.172 0.120
H -0.706 -1.768 0.075
C -0.012 1.092 0.414
H 0.060 -1.769 -1.512
C -0.494 0.208 -0.778
H -2.313 1.272 -1.260
H 0.549 1.956 0.065
H 3.533 -0.106 0.635
C -2.019 0.369 -0.728
C -0.011 -1.231 -0.568
H -2.200 -0.437 1.255
C -2.342 0.518 0.749
C -1.278 1.523 1.183
H 4.104 -1.477 -0.068
N 3.658 -0.589 -0.254
H -3.362 0.852 0.923
H 2.135 -0.049 -1.374
Cl -2.917 -0.953 -1.524